**Fish of single atoms of Be and O, Be8O7, computed**

Start (Å):
O 4.92 0.04 -0.04
Be 3.38 0.77 0.10
Be 1.84 1.49 0.02
Be 0.21 2.37 0.04
O -0.98 1.53 0.06
O -2.41 0.34 -0.07
O -3.60 -0.86 0.02
Be -4.94 -1.75 0.02
Be -4.93 0.02 0.02
Be -5.02 1.74 0.02
Be -3.77 0.79 -0.02
O -1.07 -1.55 0.01
O 0.38 -2.43 0.04
Be 1.77 -1.48 0.04
O 3.50 -0.71 -0.12

Relaxed: Be6O3 and Be2O4
Energy released: 628 kcal/mol, ±2%

Relaxed positions (Å):
O 2.78 -0.31 0.95
Be 1.52 0.07 0.07
Be -0.38 0.80 -0.04
Be -1.91 2.35 -0.13
O -3.15 3.12 -0.19
O -1.88 0.74 -0.10
O -4.33 -0.81 -0.11
Be -5.63 -1.49 -0.11
Be -5.35 0.47 -0.15
Be -4.30 2.33 -0.18
Be -3.25 0.20 -0.12
O 3.79 -3.03 0.31
O 4.92 -2.28 0.34
Be 3.57 -1.47 0.24
O 2.86 -0.37 -0.64

Heated to 2200 K, 1.5 ps at each temperature: Be8O7

* * *

**Spring of single atoms of H, H24**

Start (Å):
H 1.39 1.06 0.25
H 0.60 1.76 0.57
H -0.77 1.74 0.77
H -1.67 1.03 1.08
H -1.80 -0.25 1.25
H -1.39 -1.21 1.50
H -0.38 -1.84 1.76
H 0.83 -1.61 1.98
H 1.58 -0.84 2.23
H 1.84 0.32 2.46
H 1.25 1.34 2.77
H 0.29 1.82 3.01
H -0.86 1.52 3.30
H -1.83 0.71 3.50
H -1.72 -0.47 3.72
H -1.11 -1.36 3.92
H 0.02 -1.82 4.26
H 1.12 -1.50 4.46
H 1.73 -0.58 4.93
H 1.68 0.57 5.00
H 1.04 1.50 5.27
H -0.15 1.78 5.56
H -1.20 1.34 5.75
H -1.99 0.52 5.94

Relaxed: 12 H2
Energy released: 18.5 eV, ±2%

Relaxed positions (Å):
H (1.81, 1.14, -0.46); H (1.23, 1.49, -0.17); H (-1.48, 2.64, 0.03); H (-1.64, 2.12, 0.53); H (-2.69, -0.58, 0.60); H (-2.35, -0.98, 1.12); H (-0.04, -2.75, 1.16); H (0.39, -2.78, 1.76); H (2.33, -0.74, 2.11); H (3.02, -0.56, 2.34); H (1.41, 1.95, 2.69); H (1.06, 2.51, 3.02); H (-1.67, 1.76, 3.39); H (-2.35, 1.69, 3.67); H (-2.19, -1.29, 3.97); H (-1.71, -1.83, 4.12); H (1.07, -3.01, 4.57); H (1.29, -2.31, 4.69); H (3.02, -0.01, 5.46); H (2.40, 0.39, 5.39); H (0.71, 2.67, 5.86); H (0.03, 2.53, 6.11); H (-2.29, 0.88, 6.45); H (-2.86, 0.59, 6.81)